## Geometry (calculated, isolated molecules, Å, at the energy minimum)

15
C4H7NO3
O 0.2798 2.8381 -1.3470
H 0.6693 1.5340 1.5398
H -0.6588 -3.5040 -0.6024
C 0.0245 1.9353 -0.3370
O -0.6642 -0.3935 1.3674
C 0.7167 0.6125 -0.2774
H -1.0036 1.9711 -0.0042
H -1.8235 -2.4132 0.2014
O -0.0123 -1.6048 -0.4133
H 1.4449 0.3645 -1.0335
N 1.0648 1.7290 0.6245
H -0.4004 -2.9859 1.0877
C -0.7789 -2.6976 0.1108
C -0.0548 -0.4960 0.3289
H 1.1965 3.1105 -1.2457

Structure: COC(=O)[C@@H]1N[C@H]1O

16
C5H5FO3S2
C 1.2019 -1.6540 -1.3585
S -1.1427 0.5395 0.9661
O -1.3436 -0.0359 2.2557
C 0.0070 -0.8665 -1.2336
O -2.2503 0.7808 0.0856
H 1.5718 -2.1627 -2.2288
O 1.0597 -0.9273 0.7634
C -0.0375 -0.4515 0.0685
S -1.0719 -0.5861 -2.5679
H -0.0730 2.4928 0.2087
H 0.6522 1.8474 1.7220
H -1.9889 0.0742 -1.8474
H -0.9175 2.6968 1.7747
F 2.8462 -2.1733 0.3356
C 1.7552 -1.6288 -0.1272
C -0.2686 2.0546 1.1830

Structure: CS(=O)(=O)c1oc(F)cc1S

18
C6H7F3OS
F -1.5478 3.2284 1.0120
C 0.4936 -1.2985 -0.0811
C -1.7348 2.2108 0.1899
F -1.4506 2.5934 -1.0426
F -3.0081 1.8624 0.2377
O -1.0261 1.1004 0.5661
H 1.8463 -0.2467 1.2156
C 0.3455 1.0970 0.6121
H -0.5714 -3.0227 -0.6498
S 1.3198 2.3395 0.2868
H 1.0390 -0.1488 -1.8118
C 0.7794 -0.2883 1.0061
H 0.2444 -0.5661 1.9149
H -0.9059 -2.3915 1.0559
C 1.2470 -1.1218 -1.3642
C -0.3748 -2.2894 0.1200
H 0.9815 -1.8951 -2.0810
H 2.3230 -1.1631 -1.1867

Structure: C=C(C)CC(=S)OC(F)(F)F